Relaxed molecules, computed positions (Å). Atoms in the order of the SMILES, hydrogens last

| atom | x (Å) | y (Å) | z (Å) |
| --- | --- | --- | --- |
| C1 | -1.821 | 1.852 | -0.885 |
| N2 | -2.278 | 1.347 | 0.389 |
| C3 | -3.051 | 2.245 | 1.218 |
| C4 | -1.664 | 0.279 | 0.937 |
| C5 | -0.684 | -0.474 | 0.378 |
| C6 | -0.192 | -1.632 | 1.112 |
| O7 | -0.622 | -1.985 | 2.199 |
| C8 | 0.912 | -2.451 | 0.440 |
| C9 | 2.001 | -1.635 | -0.176 |
| C10 | 2.277 | -1.452 | -1.504 |
| C11 | 3.368 | -0.567 | -1.732 |
| C12 | 3.900 | -0.091 | -0.569 |
| S13 | 3.081 | -0.715 | 0.799 |
| H14 | -0.826 | 2.302 | -0.808 |
| H15 | -1.778 | 1.042 | -1.610 |
| H16 | -2.521 | 2.603 | -1.241 |
| H17 | -3.367 | 1.720 | 2.117 |
| H18 | -2.470 | 3.123 | 1.513 |
| H19 | -3.936 | 2.581 | 0.680 |
| H20 | -2.015 | -0.006 | 1.922 |
| H21 | -0.238 | -0.235 | -0.576 |
| H22 | 0.443 | -3.045 | -0.349 |
| H23 | 1.294 | -3.140 | 1.191 |
| H24 | 1.718 | -1.940 | -2.287 |
| H25 | 3.742 | -0.303 | -2.709 |
| H26 | 4.731 | 0.583 | -0.443 |

Bonds of each atom but hydrogen, with their lengths:
C1: N2 1.445, H14 1.095, H15 1.088, H16 1.087
N2: C1 1.445, C3 1.446, C4 1.348
C3: N2 1.446, H17 1.088, H18 1.093, H19 1.089
C4: N2 1.348, C5 1.356, H20 1.084
C5: C4 1.356, C6 1.457, H21 1.080
C6: C5 1.457, O7 1.221, C8 1.530
O7: C6 1.221
C8: C6 1.530, C9 1.494, H22 1.093, H23 1.088
C9: C8 1.494, C10 1.369, S13 1.721
C10: C9 1.369, C11 1.423, H24 1.079
C11: C10 1.423, C12 1.365, H25 1.079
C12: C11 1.365, S13 1.712, H26 1.077
S13: C9 1.721, C12 1.712

Double bonds: C4=C5, C6=O7
Aromatic bonds: C9:C10, C9:S13, C10:C11, C11:C12, C12:S13

C4=C5 E: N2 and C6 on opposite sides

SMILES: CN(C)/C=C/C(=O)Cc1cccs1

| atom | x (Å) | y (Å) | z (Å) |
| --- | --- | --- | --- |
| C1 | 0.032 | 1.408 | 3.486 |
| S2 | -1.372 | 0.861 | 2.510 |
| O3 | -1.536 | 1.858 | 1.425 |
| C4 | -0.535 | -0.593 | 1.798 |
| C5 | -1.434 | -1.324 | 0.860 |
| C6 | -1.304 | -1.381 | -0.472 |
| C7 | -0.285 | -0.713 | -1.300 |
| C8 | 0.352 | -1.442 | -2.309 |
| C9 | 1.328 | -0.863 | -3.108 |
| C10 | 1.645 | 0.467 | -2.896 |
| F11 | 2.587 | 1.038 | -3.667 |
| C12 | 1.017 | 1.231 | -1.932 |
| C13 | 0.045 | 0.636 | -1.133 |
| H14 | 0.266 | 0.663 | 4.245 |
| H15 | -0.261 | 2.342 | 3.957 |
| H16 | 0.876 | 1.572 | 2.819 |
| H17 | -0.279 | -1.221 | 2.655 |
| H18 | 0.375 | -0.238 | 1.315 |
| H19 | -2.243 | -1.882 | 1.316 |
| H20 | -1.996 | -2.021 | -1.008 |
| H21 | 0.088 | -2.480 | -2.462 |
| H22 | 1.835 | -1.420 | -3.881 |
| H23 | 1.275 | 2.273 | -1.820 |
| H24 | -0.479 | 1.229 | -0.395 |

Bonds of each atom but hydrogen, with their lengths:
C1: S2 1.795, H14 1.089, H15 1.086, H16 1.088
S2: C1 1.795, O3 1.483, C4 1.823
O3: S2 1.483
C4: S2 1.823, C5 1.491, H17 1.093, H18 1.090
C5: C4 1.491, C6 1.340, H19 1.083
C6: C5 1.340, C7 1.473, H20 1.084
C7: C6 1.473, C8 1.398, C13 1.399
C8: C7 1.398, C9 1.388, H21 1.082
C9: C8 1.388, C10 1.384, H22 1.079
C10: C9 1.384, F11 1.345, C12 1.381
F11: C10 1.345
C12: C10 1.381, C13 1.392, H23 1.079
C13: C7 1.399, C12 1.392, H24 1.082

Double bonds: S2=O3, C5=C6
Aromatic bonds: C7:C8, C7:C13, C8:C9, C9:C10, C10:C12, C12:C13

C5=C6 Z: C4 and C7 on the same side

SMILES: C[S@@](=O)C/C=C\c1ccc(F)cc1

| atom | x (Å) | y (Å) | z (Å) |
| --- | --- | --- | --- |
| C1 | 3.673 | 1.427 | 1.816 |
| O2 | 3.303 | 1.663 | 0.472 |
| C3 | 2.130 | 1.118 | 0.053 |
| C4 | 1.283 | 0.356 | 0.852 |
| C5 | 0.098 | -0.151 | 0.324 |
| C6 | -0.266 | 0.086 | -1.002 |
| C7 | -1.494 | -0.403 | -1.623 |
| C8 | -2.498 | -1.113 | -1.099 |
| O9 | -2.512 | -1.545 | 0.203 |
| C10 | -3.685 | -2.164 | 0.592 |
| Cl11 | -5.032 | -0.996 | 0.806 |
| C12 | 0.609 | 0.853 | -1.788 |
| C13 | 1.786 | 1.363 | -1.277 |
| H14 | 4.614 | 1.945 | 1.962 |
| H15 | 2.928 | 1.827 | 2.506 |
| H16 | 3.809 | 0.362 | 2.008 |
| H17 | 1.526 | 0.150 | 1.883 |
| H18 | -0.546 | -0.736 | 0.960 |
| H19 | -1.627 | -0.154 | -2.668 |
| H20 | -3.364 | -1.388 | -1.686 |
| H21 | -4.029 | -2.887 | -0.143 |
| H22 | -3.511 | -2.622 | 1.556 |
| H23 | 0.351 | 1.053 | -2.820 |
| H24 | 2.453 | 1.955 | -1.887 |

Bonds of each atom but hydrogen, with their lengths:
C1: O2 1.414, H14 1.084, H15 1.091, H16 1.091
O2: C1 1.414, C3 1.360
C3: O2 1.360, C4 1.392, C13 1.395
C4: C3 1.392, C5 1.393, H17 1.079
C5: C4 1.393, C6 1.395, H18 1.078
C6: C5 1.395, C7 1.460, C12 1.404
C7: C6 1.460, C8 1.337, H19 1.082
C8: C7 1.337, O9 1.372, H20 1.082
O9: C8 1.372, C10 1.382
C10: O9 1.382, Cl11 1.796, H21 1.087, H22 1.081
Cl11: C10 1.796
C12: C6 1.404, C13 1.381, H23 1.082
C13: C3 1.395, C12 1.381, H24 1.080

Double bond: C7=C8
Aromatic bonds: C3:C4, C3:C13, C4:C5, C5:C6, C6:C12, C12:C13

C7=C8 Z: C6 and O9 on the same side

SMILES: COc1ccc(/C=C\OCCl)cc1

| atom | x (Å) | y (Å) | z (Å) |
| --- | --- | --- | --- |
| O1 | -3.632 | -1.485 | 0.811 |
| N2 | -3.218 | -0.334 | 0.806 |
| O3 | -3.890 | 0.651 | 1.072 |
| C4 | -1.809 | -0.120 | 0.455 |
| C5 | -1.312 | 1.171 | 0.441 |
| C6 | 0.022 | 1.360 | 0.110 |
| C7 | 0.853 | 0.278 | -0.201 |
| C8 | 2.252 | 0.556 | -0.536 |
| C9 | 3.168 | -0.363 | -0.847 |
| Cl10 | 4.791 | 0.062 | -1.218 |
| C11 | 0.310 | -1.013 | -0.175 |
| C12 | -1.018 | -1.220 | 0.151 |
| H13 | -1.960 | 1.998 | 0.683 |
| H14 | 0.430 | 2.361 | 0.095 |
| H15 | 2.553 | 1.595 | -0.523 |
| H16 | 2.984 | -1.424 | -0.889 |
| H17 | 0.926 | -1.869 | -0.411 |
| H18 | -1.448 | -2.208 | 0.176 |

Bonds of each atom but hydrogen, with their lengths:
O1: N2 1.223
N2: O1 1.223, O3 1.222, C4 1.468
O3: N2 1.222
C4: N2 1.468, C5 1.383, C12 1.389
C5: C4 1.383, C6 1.387, H13 1.078
C6: C5 1.387, C7 1.399, H14 1.081
C7: C6 1.399, C8 1.465, C11 1.401
C8: C7 1.465, C9 1.334, H15 1.082
C9: C8 1.334, Cl10 1.718, H16 1.078
Cl10: C9 1.718
C11: C7 1.401, C12 1.383, H17 1.081
C12: C4 1.389, C11 1.383, H18 1.078

Double bonds: O1=N2, C8=C9
Aromatic bonds: C4:C5, C4:C12, C5:C6, C6:C7, C7:C11, C11:C12

C8=C9 E: C7 and Cl10 on opposite sides

SMILES: O=[N+]([O-])c1ccc(/C=C/Cl)cc1

| atom | x (Å) | y (Å) | z (Å) |
| --- | --- | --- | --- |
| F1 | 2.716 | -2.577 | -2.864 |
| C2 | 1.938 | -2.136 | -1.859 |
| C3 | 2.423 | -1.145 | -1.024 |
| C4 | 1.609 | -0.690 | 0.006 |
| C5 | 0.329 | -1.215 | 0.200 |
| C6 | -0.522 | -0.715 | 1.317 |
| C7 | -1.992 | -0.460 | 1.106 |
| C8 | -1.054 | 0.700 | 1.297 |
| C9 | -0.748 | 1.602 | 0.153 |
| C10 | 0.240 | 2.717 | 0.343 |
| C11 | -1.226 | 3.024 | 0.189 |
| C12 | -0.119 | -2.213 | -0.662 |
| C13 | 0.680 | -2.684 | -1.700 |
| H14 | 3.411 | -0.742 | -1.190 |
| H15 | 1.963 | 0.094 | 0.660 |
| H16 | -0.248 | -1.088 | 2.296 |
| H17 | -2.374 | -0.606 | 0.106 |
| H18 | -2.678 | -0.715 | 1.899 |
| H19 | -1.095 | 1.198 | 2.257 |
| H20 | -0.741 | 1.123 | -0.818 |
| H21 | 0.672 | 2.831 | 1.327 |
| H22 | 0.900 | 2.962 | -0.475 |
| H23 | -1.766 | 3.344 | 1.068 |
| H24 | -1.553 | 3.476 | -0.735 |
| H25 | -1.108 | -2.629 | -0.522 |
| H26 | 0.342 | -3.456 | -2.374 |

Bonds of each atom but hydrogen, with their lengths:
F1: C2 1.345
C2: F1 1.345, C3 1.384, C13 1.381
C3: C2 1.384, C4 1.389, H14 1.080
C4: C3 1.389, C5 1.397, H15 1.081
C5: C4 1.397, C6 1.491, C12 1.393
C6: C5 1.491, C7 1.507, C8 1.512, H16 1.083
C7: C6 1.507, C8 1.504, H17 1.080, H18 1.079
C8: C6 1.512, C7 1.504, C9 1.489, H19 1.082
C9: C8 1.489, C10 1.502, C11 1.501, H20 1.083
C10: C9 1.502, C11 1.506, H21 1.081, H22 1.079
C11: C9 1.501, C10 1.506, H23 1.080, H24 1.079
C12: C5 1.393, C13 1.392, H25 1.082
C13: C2 1.381, C12 1.392, H26 1.079

Aromatic bonds: C2:C3, C2:C13, C3:C4, C4:C5, C5:C12, C12:C13

SMILES: Fc1ccc([C@@H]2C[C@@H]2C2CC2)cc1

| atom | x (Å) | y (Å) | z (Å) |
| --- | --- | --- | --- |
| N1 | 2.635 | 2.187 | 2.255 |
| C2 | 1.492 | 2.023 | 2.197 |
| C3 | 0.053 | 1.770 | 2.117 |
| C4 | -0.270 | 0.284 | 2.293 |
| C5 | 0.408 | -0.607 | 1.251 |
| C6 | 0.074 | -2.080 | 1.523 |
| N7 | 0.713 | -3.048 | 0.646 |
| C8 | 0.048 | -0.197 | -0.156 |
| C9 | 1.010 | 0.309 | -1.028 |
| C10 | 0.686 | 0.700 | -2.321 |
| C11 | -0.626 | 0.596 | -2.783 |
| N12 | -0.948 | 0.924 | -4.102 |
| C13 | -1.600 | 0.093 | -1.917 |
| C14 | -1.263 | -0.295 | -0.628 |
| H15 | -0.293 | 2.117 | 1.144 |
| H16 | -0.443 | 2.367 | 2.881 |
| H17 | -1.353 | 0.167 | 2.227 |
| H18 | 0.030 | -0.036 | 3.293 |
| H19 | 1.491 | -0.489 | 1.360 |
| H20 | -1.006 | -2.222 | 1.454 |
| H21 | 0.352 | -2.318 | 2.552 |
| H22 | 0.503 | -2.828 | -0.320 |
| H23 | 1.719 | -2.992 | 0.740 |
| H24 | 2.033 | 0.408 | -0.686 |
| H25 | 1.456 | 1.084 | -2.977 |
| H26 | -1.910 | 1.181 | -4.241 |
| H27 | -0.325 | 1.590 | -4.527 |
| H28 | -2.622 | -0.003 | -2.262 |
| H29 | -2.042 | -0.683 | 0.016 |

Bonds of each atom but hydrogen, with their lengths:
N1: C2 1.156
C2: N1 1.156, C3 1.463
C3: C2 1.463, C4 1.531, H15 1.089, H16 1.089
C4: C3 1.531, C5 1.529, H17 1.091, H18 1.092
C5: C4 1.529, C6 1.535, C8 1.509, H19 1.095
C6: C5 1.535, N7 1.454, H20 1.091, H21 1.092
N7: C6 1.454, H22 1.013, H23 1.012
C8: C5 1.509, C9 1.394, C14 1.397
C9: C8 1.394, C10 1.389, H24 1.083
C10: C9 1.389, C11 1.395, H25 1.082
C11: C10 1.395, N12 1.397, C13 1.397
N12: C11 1.397, H26 1.005, H27 1.006
C13: C11 1.397, C14 1.388, H28 1.083
C14: C8 1.397, C13 1.388, H29 1.083

Triple bond: N1#C2
Aromatic bonds: C8:C9, C8:C14, C9:C10, C10:C11, C11:C13, C13:C14

C5 [C@@H]: H19, C6, C8 clockwise seen from C4

SMILES: N#CCC[C@@H](CN)c1ccc(N)cc1